Distorted molecules: calculated positions (Å), displacements from the relaxed shape (Å), forces (eV/Å, ±0.009) and work on the way back, half of force times distance (eV); atoms in the order of the SMILES, hydrogens last

C=CC[C@H](N)Cc1ccccc1:

| atom | x (Å) | y (Å) | z (Å) | dx (Å) | dy (Å) | dz (Å) | Fx (eV/Å) | Fy (eV/Å) | Fz (eV/Å) | work (eV) |
| --- | --- | --- | --- | --- | --- | --- | --- | --- | --- | --- |
| C1 | 1.063 | 3.448 | -2.245 | -0.020 | 0.023 | 0.033 | -0.819 | -2.283 | -0.675 | 0.029 |
| C2 | 0.768 | 2.115 | -2.331 | -0.033 | -0.008 | -0.018 | 2.838 | 1.836 | 1.634 | 0.069 |
| C3 | 1.627 | 1.024 | -1.692 | -0.023 | -0.042 | -0.014 | 0.618 | 2.975 | -1.317 | 0.060 |
| C4 | 1.037 | 0.466 | -0.522 | 0.020 | 0.041 | -0.079 | -1.417 | -2.500 | 5.163 | 0.269 |
| N5 | 1.998 | -0.496 | 0.172 | 0.017 | 0.022 | 0.052 | 0.797 | 2.326 | -5.022 | 0.098 |
| C6 | -0.242 | -0.386 | -0.753 | 0.023 | -0.051 | 0.033 | -0.853 | 1.544 | -2.334 | 0.088 |
| C7 | -0.912 | -0.939 | 0.482 | -0.001 | -0.004 | 0.050 | 0.645 | 2.125 | -1.554 | 0.043 |
| C8 | -0.750 | -2.252 | 0.767 | -0.014 | 0.029 | 0.016 | -0.337 | -2.316 | 0.552 | 0.027 |
| C9 | -1.341 | -2.793 | 1.907 | -0.046 | 0.026 | 0.000 | 0.065 | -1.183 | 1.911 | 0.017 |
| C10 | -2.071 | -2.002 | 2.861 | -0.034 | 0.011 | 0.098 | 5.330 | 3.202 | -10.908 | 0.607 |
| C11 | -2.172 | -0.670 | 2.465 | 0.050 | -0.001 | 0.012 | -1.675 | 1.380 | 1.149 | 0.036 |
| C12 | -1.663 | -0.071 | 1.300 | -0.001 | 0.067 | 0.003 | 1.093 | -6.526 | 1.701 | 0.217 |
| H13 | 1.980 | 3.787 | -1.808 | 0.005 | -0.003 | -0.024 | 0.175 | 0.270 | 0.247 | 0.003 |
| H14 | 0.377 | 4.124 | -2.732 | -0.062 | -0.033 | 0.013 | 0.179 | 0.352 | 0.132 | 0.010 |
| H15 | -0.084 | 1.832 | -2.823 | 0.014 | 0.034 | 0.001 | -2.036 | -0.702 | -1.103 | 0.027 |
| H16 | 1.818 | 0.251 | -2.369 | -0.052 | -0.018 | 0.023 | 0.448 | -1.178 | -1.240 | 0.015 |
| H17 | 2.580 | 1.487 | -1.402 | -0.026 | -0.022 | -0.017 | -0.032 | -0.119 | -0.218 | -0.004 |
| H18 | 0.763 | 1.242 | 0.247 | 0.009 | 0.014 | -0.012 | 0.135 | -0.256 | -0.896 | -0.004 |
| H19 | 2.834 | -0.041 | 0.441 | 0.014 | -0.012 | 0.036 | 0.770 | 0.516 | 0.287 | -0.007 |
| H20 | 1.618 | -0.925 | 0.905 | 0.018 | 0.028 | -0.047 | -2.028 | -1.907 | 3.577 | 0.129 |
| H21 | -0.006 | -1.100 | -1.612 | 0.009 | 0.018 | -0.109 | -0.331 | 0.319 | 1.505 | 0.081 |
| H22 | -1.018 | 0.314 | -1.217 | -0.052 | -0.038 | 0.046 | 0.954 | -0.672 | 0.424 | 0.002 |
| H23 | -0.233 | -2.950 | 0.076 | -0.077 | -0.040 | -0.012 | -0.216 | 0.810 | 0.533 | 0.011 |
| H24 | -1.112 | -3.871 | 2.149 | 0.038 | -0.006 | 0.011 | -0.522 | 1.211 | -0.349 | 0.015 |
| H25 | -2.399 | -2.371 | 3.630 | 0.073 | 0.057 | -0.031 | -3.619 | -3.583 | 8.073 | 0.359 |
| H26 | -2.808 | -0.045 | 3.113 | -0.004 | -0.008 | 0.004 | 0.471 | -0.051 | -0.269 | 0.001 |
| H27 | -1.803 | 0.881 | 1.107 | 0.009 | -0.027 | 0.049 | -0.633 | 4.411 | -1.001 | 0.087 |

Sum of the work: 2.287 eV. Energy above the relaxed shape: 2.109 eV

CC#C[C@H]1O[C@H]1c1ccc(F)cc1:

| atom | x (Å) | y (Å) | z (Å) | dx (Å) | dy (Å) | dz (Å) | Fx (eV/Å) | Fy (eV/Å) | Fz (eV/Å) | work (eV) |
| --- | --- | --- | --- | --- | --- | --- | --- | --- | --- | --- |
| C1 | 1.232 | 2.578 | 2.153 | -0.061 | -0.093 | 0.028 | 3.795 | 3.647 | 1.139 | 0.269 |
| C2 | 1.702 | 1.450 | 1.346 | 0.035 | -0.013 | -0.054 | -0.021 | -2.529 | -0.310 | -0.024 |
| C3 | 1.994 | 0.353 | 0.833 | 0.036 | -0.103 | 0.031 | -1.099 | 5.464 | 2.227 | 0.267 |
| C4 | 2.327 | -0.783 | 0.134 | 0.025 | -0.054 | 0.074 | -1.322 | 4.014 | -2.517 | 0.218 |
| O5 | 1.771 | -1.872 | 0.465 | -0.010 | 0.108 | -0.067 | -1.204 | -8.234 | 5.309 | 0.616 |
| C6 | 1.301 | -1.537 | -0.716 | 0.019 | -0.055 | -0.012 | -3.502 | 1.686 | -2.522 | 0.065 |
| C7 | -0.229 | -1.142 | -0.795 | -0.088 | -0.072 | -0.040 | 6.470 | -0.510 | 3.322 | 0.333 |
| C8 | -0.849 | -0.822 | 0.388 | 0.035 | 0.064 | -0.021 | 1.079 | -1.797 | -0.207 | 0.036 |
| C9 | -2.143 | -0.559 | 0.285 | 0.069 | -0.076 | -0.055 | -5.557 | 3.863 | 4.677 | 0.467 |
| C10 | -2.703 | -0.163 | -0.891 | 0.071 | 0.101 | 0.014 | -0.586 | -1.352 | -4.148 | 0.118 |
| F11 | -4.032 | 0.152 | -1.054 | 0.026 | 0.024 | -0.077 | 1.043 | 0.004 | 0.932 | 0.022 |
| C12 | -2.019 | -0.396 | -2.119 | 0.048 | 0.045 | -0.040 | 3.549 | -0.575 | 7.959 | 0.087 |
| C13 | -0.679 | -0.854 | -1.976 | 0.064 | -0.001 | 0.017 | -3.282 | 0.815 | -5.151 | 0.149 |
| H14 | 0.197 | 2.829 | 2.192 | -0.021 | -0.002 | 0.126 | -0.797 | -0.307 | -0.484 | 0.022 |
| H15 | 1.825 | 3.650 | 1.771 | 0.034 | 0.109 | 0.071 | -1.759 | -2.963 | 0.724 | 0.166 |
| H16 | 1.597 | 2.613 | 3.273 | 0.024 | 0.020 | 0.100 | -0.576 | -0.742 | -2.114 | 0.120 |
| H17 | 3.158 | -0.825 | -0.399 | -0.170 | -0.037 | -0.117 | 4.447 | -0.065 | -1.493 | 0.289 |
| H18 | 1.667 | -2.106 | -1.572 | 0.029 | -0.084 | 0.004 | 0.057 | 0.129 | 0.073 | 0.004 |
| H19 | -0.352 | -1.029 | 1.295 | 0.068 | 0.040 | -0.071 | 0.303 | -0.029 | 0.893 | 0.022 |
| H20 | -2.882 | -0.192 | 1.269 | -0.074 | 0.149 | 0.041 | 2.347 | -1.521 | -2.633 | 0.254 |
| H21 | -2.468 | -0.299 | -2.944 | 0.080 | -0.033 | 0.086 | -3.208 | 0.995 | -6.273 | 0.414 |
| H22 | -0.104 | -1.032 | -2.898 | 0.069 | -0.025 | 0.003 | -0.181 | 0.006 | 0.600 | 0.005 |

Sum of the work: 3.921 eV. Energy above the relaxed shape: 3.966 eV